# Tautomers, calculated (isolated molecules, 298.15 K, from a machine-learned potential, ±0.8 kcal/mol)

tautomer A                        tautomer B                        ΔH (A to B) (kcal/mol)  ΔG (A to B) (kcal/mol)
CC(C)C1CC2CCCCOC2(C=C2NC=NN2)C1   CC(C)C1CC2CCCCOC2(Cc2nc[nH]n2)C1  -23.4                   -23.2
CC(C)C1CC2CCCCOC2(Cc2nnc[nH]2)C1  CC(C)C1CC2CCCCOC2(Cc2nc[nH]n2)C1  -1.8                    -2.0
CC(C)C1CC2CCCCOC2(Cc2ncn[nH]2)C1  CC(C)C1CC2CCCCOC2(Cc2nc[nH]n2)C1  2.5                     2.0
CC(C)C1CC2CCCCOC2(C=C2N=CNN2)C1   CC(C)C1CC2CCCCOC2(Cc2nc[nH]n2)C1  -31.0                   -31.1